## Geometry (computed, isolated molecules, Å, at the energy minimum)

17
C7H6N4
C 0.59 2.14 0.81
H -1.31 -3.06 -1.45
N -1.53 -2.15 -1.80
C 1.52 -0.38 1.32
C 0.01 1.05 0.12
N -1.00 1.28 -0.78
N -0.04 -1.34 -0.24
C -1.00 -1.10 -1.10
H -2.44 -2.04 -2.21
H 0.21 3.14 0.60
H 2.81 0.68 2.65
H -2.28 0.37 -2.09
C 2.01 0.76 1.93
H 1.91 -1.36 1.55
N 1.56 2.01 1.68
C -1.48 0.23 -1.37
C 0.48 -0.24 0.38

Structure: Nc1cnc2cnccc2n1